# Electron affinities of radicals (calculated, isolated molecules, 298.15 K, machine-learned potential, ±2 kJ/mol)

radical	anion	electron affinity (kJ/mol)
CC(=O)[C]1CC1	CC(=O)[C-]1CC1	160.9
[CH2]C(=O)C1CC1	[CH2-]C(=O)C1CC1	176.2
C#C[CH]C(=O)c1cccc(CC)c1	C#C[CH-]C(=O)c1cccc(CC)c1	222.2
[C]#CCC(=O)c1cccc(CC)c1	[C-]#CCC(=O)c1cccc(CC)c1	323.6